Calculated tautomers (isolated molecules, 298.15 K, ±0.4 kcal/mol)

tautomer A	tautomer B	ΔH (A to B) (kcal/mol)	ΔG (A to B) (kcal/mol)	B at equilibrium (%)
NC=CS	NCC=S	7.1	7.2	<1
N=CCS	NCC=S	5.7	5.8	<1
CC(=O)C(=O)C=[N+]([O-])O	CC(=O)C(=O)C[N+](=O)[O-]	-2.9	-4.1	>99
CC(=O)C(O)=C[N+](=O)[O-]	CC(=O)C(=O)C[N+](=O)[O-]	1.1	-0.1	53
C=C(O)C(O)=C=[N+]([O-])O	CC(=O)C(=O)C[N+](=O)[O-]	-54.1	-55.2	>99
C=C(O)C(=O)C[N+](=O)[O-]	CC(=O)C(=O)C[N+](=O)[O-]	-5.7	-6.6	>99